**Bonds broken and formed, computed (isolated molecules, 298.15 K, bond dissociation enthalpies in kJ/mol, ±2 kJ/mol)**

C#Cc1ccc2cc(C#N)oc2c1 + hydrogen fluoride, F → C#Cc1ccc2cc(F)oc2c1 + hydrogen cyanide, C#N; broken C-C in C#Cc1ccc2cc(C#N)oc2c1 574.4, F-H in hydrogen fluoride, F 570.3; formed C-F in C#Cc1ccc2cc(F)oc2c1 549.7, C-H in hydrogen cyanide, C#N 528.3; ΔH 1144.7 - 1078.0 = 66.7 kJ/mol

C#Cc1ccc2cc(C(=O)O)oc2c1 + chlorine, ClCl → hydrogen chloride, Cl + C#Cc1cc(Cl)c2cc(C(=O)O)oc2c1; broken H-C in C#Cc1ccc2cc(C(=O)O)oc2c1 477.1, Cl-Cl in chlorine, ClCl 242.0; formed H-Cl in hydrogen chloride, Cl 431.1, C-Cl in C#Cc1cc(Cl)c2cc(C(=O)O)oc2c1 407.9; ΔH 719.1 - 839.0 = -119.9 kJ/mol

C#Cc1ccc2cc(C(C)=O)oc2c1 + chlorine, ClCl → hydrogen chloride, Cl + C#Cc1ccc2c(Cl)c(C(C)=O)oc2c1; broken H-C in C#Cc1ccc2cc(C(C)=O)oc2c1 507.8, Cl-Cl in chlorine, ClCl 242.0; formed H-Cl in hydrogen chloride, Cl 431.1, C-Cl in C#Cc1ccc2c(Cl)c(C(C)=O)oc2c1 422.8; ΔH 749.8 - 853.9 = -104.1 kJ/mol

C#Cc1ccc2cc(C)oc2c1 + methane, C → Cc1ccc2cc(C)oc2c1 + acetylene, C#C; broken C-C in C#Cc1ccc2cc(C)oc2c1 586.5, C-H in methane, C 438.0; formed C-C in Cc1ccc2cc(C)oc2c1 431.8, C-H in acetylene, C#C 557.2; ΔH 1024.5 - 989.0 = 35.5 kJ/mol

C#Cc1ccc2cc(C3CC3)oc2c1 + hydrogen bromide, Br → C#Cc1ccc2cc(Br)oc2c1 + cyclopropane, C1CC1; broken C-C in C#Cc1ccc2cc(C3CC3)oc2c1 510.7, Br-H in hydrogen bromide, Br 364.7; formed C-Br in C#Cc1ccc2cc(Br)oc2c1 360.0, C-H in cyclopropane, C1CC1 454.7; ΔH 875.4 - 814.7 = 60.7 kJ/mol

C#Cc1ccc2cc(C=O)oc2c1 + hydrogen bromide, Br → bromoacetylene, C#CBr + O=Cc1cc2ccccc2o1; broken C-C in C#Cc1ccc2cc(C=O)oc2c1 585.1, Br-H in hydrogen bromide, Br 364.7; formed C-Br in bromoacetylene, C#CBr 398.6, C-H in O=Cc1cc2ccccc2o1 473.4; ΔH 949.8 - 872.0 = 77.8 kJ/mol